## Bond dissociation enthalpies, computed (isolated molecules, 298.15 K, from a machine-learned potential, ±0.5 kcal/mol)

### CCCC(O)C#N

bond  radicals formed        bond dissociation enthalpy (kcal/mol)
C-C   CCC[CH]O + [C]#N       114.1
O-H   CCCC([O])C#N + [H]     107.6
C-H   [CH2]CCC(O)C#N + [H]   101.3
C-H   CC[CH]C(O)C#N + [H]    101.0
C-H   C[CH]CC(O)C#N + [H]    99.0
C-C   [CH2]C + [CH2]C(O)C#N  90.9
C-C   [CH3] + [CH2]CC(O)C#N  89.3
C-H   CCC[C](O)C#N + [H]     85.5
C-O   CCC[CH]C#N + [OH]      84.8
C-C   [CH2]CC + N#C[CH]O     78.6

### OCN1CCC(S)C1

bond  radicals formed         bond dissociation enthalpy (kcal/mol)
O-H   [O]CN1CCC(S)C1 + [H]    104.9
C-H   OCN1C[CH]C(S)C1 + [H]   96.0
C-H   O[CH]N1CCC(S)C1 + [H]   93.2
C-H   OCN1CC[C](S)C1 + [H]    92.1
C-H   OCN1[CH]CC(S)C1 + [H]   90.7
C-O   [OH] + [CH2]N1CCC(S)C1  89.9
C-H   OCN1[CH]C(S)CC1 + [H]   87.9
S-H   OCN1CCC([S])C1 + [H]    87.6
C-N   [CH2]O + SC1CC[N]C1     79.1
C-S   OCN1C[CH]CC1 + [SH]     72.3

### CCC(C)P(=O)(O)O

bond  radicals formed             bond dissociation enthalpy (kcal/mol)
O-P   CCC(C)[P](=O)O + [OH]       120.4
O-H   CCC(C)P([O])(=O)O + [H]     114.5
C-H   [CH2]CC(C)P(=O)(O)O + [H]   101.2
C-H   [CH2]C(CC)P(=O)(O)O + [H]   100.8
C-H   C[CH]C(C)P(=O)(O)O + [H]    97.6
C-H   CC[C](C)P(=O)(O)O + [H]     95.5
C-P   C[CH]CC + O=[P](O)O         89.6
C-C   [CH3] + [CH2]C(C)P(=O)(O)O  88.7
C-C   CC[CH]P(=O)(O)O + [CH3]     87.6
C-C   [CH2]C + C[CH]P(=O)(O)O     86.3